# Reaction enthalpies from bond strengths, calculated (isolated molecules, 298.15 K, bond dissociation enthalpies in kJ/mol, from a machine-learned potential, ±2 kJ/mol)

CC(=O)Oc1cc(N)c(O)o1 + N (ammonia) -> CC(N)=O (acetamide) + Nc1cc(O)oc1O: ΔH -6.5 kJ/mol
  broken: C-O in CC(=O)Oc1cc(N)c(O)o1 192.3, N-H in N (ammonia) 448.6
  formed: C-N in CC(N)=O (acetamide) 410.2, O-H in Nc1cc(O)oc1O 237.2

CC(=O)Oc1cc(S)oc1Cl + CCl (chloromethane) -> COC(C)=O (methyl acetate) + Sc1cc(Cl)c(Cl)o1: ΔH -4.4 kJ/mol
  broken: O-C in CC(=O)Oc1cc(S)oc1Cl 433.8, C-Cl in CCl (chloromethane) 349.7
  formed: O-C in COC(C)=O (methyl acetate) 364.8, C-Cl in Sc1cc(Cl)c(Cl)o1 423.1

CC(=O)Oc1cc([N+](=O)[O-])oc1CN + Cl (hydrogen chloride) -> CC(=O)Cl (acetyl chloride) + NCc1oc([N+](=O)[O-])cc1O: ΔH 24.8 kJ/mol
  broken: C-O in CC(=O)Oc1cc([N+](=O)[O-])oc1CN 309.5, Cl-H in Cl (hydrogen chloride) 431.1
  formed: C-Cl in CC(=O)Cl (acetyl chloride) 352.4, O-H in NCc1oc([N+](=O)[O-])cc1O 363.4

CC(=O)Oc1oc(C(F)(F)F)cc1CN + Cl (hydrogen chloride) -> CC(=O)Oc1oc(C(F)(F)F)c(Cl)c1CN + [H][H] (hydrogen): ΔH 83.0 kJ/mol
  broken: C-H in CC(=O)Oc1oc(C(F)(F)F)cc1CN 505.6, Cl-H in Cl (hydrogen chloride) 431.1
  formed: C-Cl in CC(=O)Oc1oc(C(F)(F)F)c(Cl)c1CN 418.3, H-H in [H][H] (hydrogen) 435.4